## Computed electron affinities of radicals (gas phase, 298.15 K, from a machine-learned potential, ±0.5 kcal/mol)

radical: anion | electron affinity (kcal/mol)
- CCC1CCC([NH])CS1: CCC1CCC([NH-])CS1 | 26.9